Tautomeric equilibria (computed, isolated molecules, 298.15 K, ±3 kJ/mol):

tautomer A: tautomer B, ΔH (A to B) (kJ/mol), ΔG (A to B) (kJ/mol), B at equilibrium (%)
CC(C)c1cccc(C(=O)NCC(N)=O)c1: CC(C)c1cccc(C(=O)NC=C(N)O)c1, 85, 87, <1
CC(C)c1cccc(C(=O)NCC(N)=O)c1: CC(C)c1cccc(C(O)=NCC(=N)O)c1, 110, 109, <1
CC(C)c1cccc(C(=O)NCC(N)=O)c1: CC(C)c1cccc(C(O)=NC=C(N)O)c1, 126, 124, <1
CC(C)c1cccc(C(=O)NCC(N)=O)c1: CC(C)c1cccc(C(=O)NCC(=N)O)c1, 57, 56, <1
CC(C)c1cccc(C(=O)NCC=O)c1: CC(C)c1cccc(C(O)=NC=CO)c1, 66, 67, <1
CC(C)c1cccc(C(=O)NCC=O)c1: CC(C)c1cccc(C(O)=NCC=O)c1, 61, 64, <1
CC(C)c1cccc(C(=O)NCC=O)c1: CC(C)c1cccc(C(=O)NC=CO)c1, 17, 21, <1
CC(C)c1cccc(C(=O)NCCN)c1: CC(C)c1cccc(C(O)=NCCN)c1, 58, 61, <1